Electron affinities of radicals (calculated, isolated molecules, 298.15 K, ±2 kJ/mol)

| radical | anion | electron affinity (kJ/mol) |
| --- | --- | --- |
| N#C[CH]C(O)CC(=O)OO | N#C[CH-]C(O)CC(=O)OO | 222 |
| N#CCC(O)[CH]C(=O)OO | N#CCC(O)[CH-]C(=O)OO | 287 |
| N#CCC(O)CC(=O)O[O] | N#CCC(O)CC(=O)O[O-] | 274 |
| [O]C(=O)c1ccc2ccoc2c1 | O=C([O-])c1ccc2ccoc2c1 | 351 |
| CN(C)C([O])CC(F)(F)F | CN(C)C([O-])CC(F)(F)F | 254 |
| [CH2]S(=O)(=O)C1CC(CO)CCC1=O | [CH2-]S(=O)(=O)C1CC(CO)CCC1=O | 252 |
| CS(=O)(=O)[C]1CC(CO)CCC1=O | CS(=O)(=O)[C-]1CC(CO)CCC1=O | 291 |
| CS(=O)(=O)C1CC(C[O])CCC1=O | CS(=O)(=O)C1CC(C[O-])CCC1=O | 260 |
| CS(=O)(=O)C1CC(CO)C[CH]C1=O | CS(=O)(=O)C1CC(CO)C[CH-]C1=O | 235 |
| CC#CC1CC[C](C#N)CC1 | CC#CC1CC[C-](C#N)CC1 | 134 |
| C=C(C)CC(C[O])c1ccc(C(F)(F)F)cc1 | C=C(C)CC(C[O-])c1ccc(C(F)(F)F)cc1 | 248 |
| C=NOC(=O)[CH]S(C)(=O)=O | C=NOC(=O)[CH-]S(C)(=O)=O | 319 |
| [CH2]S(=O)(=O)CC(=O)ON=C | C=NOC(=O)CS([CH2-])(=O)=O | 246 |
| [CH2]C(=O)CC(C)(C)F | [CH2-]C(=O)CC(C)(C)F | 206 |
| CC(=O)[CH]C(C)(C)F | CC(=O)[CH-]C(C)(C)F | 200 |